# Proton affinities of COC(=O)c1cncc(Cc2ccccc2)c1 (calculated, isolated molecules, 298.15 K, ±0.6 kcal/mol)

{"ion_formed": "COC(=O)c1c[nH+]cc(Cc2ccccc2)c1", "atom": "N", "proton_affinity_kcal_per_mol": 226.7}
{"ion_formed": "COC(=[OH+])c1cncc(Cc2ccccc2)c1", "atom": "O", "proton_affinity_kcal_per_mol": 201.9}
{"ion_formed": "C[OH+]C(=O)c1cncc(Cc2ccccc2)c1", "atom": "O", "proton_affinity_kcal_per_mol": 179.5}